**Isomers (calculated, isolated molecules, 298.15 K)**

C3H5FN4O (±0.018 eV):

isomer: relative enthalpy (eV)
- NCNc1nc(F)no1: 0.000
- OCCn1nnnc1F: 0.741

C12H17NO (±0.01 eV):

- CC(C)(C)/C=C/c1c(N)cccc1O: 0.000
- CC(C)(C)/C=C\c1c(N)cccc1O: 0.106

C9H13F2NO2 (±0.03 eV):

- O=C(O)N1[C@H](C(F)F)C[C@H]2CCC[C@H]21: 0.000
- C=C[C@H](OC/C=C\NC(C)=O)C(F)F: 2.231

C6H7BrN2 (±0.018 eV):

- CCc1nccc(Br)n1: 0.000
- CCc1cc(Br)ncn1: 0.010
- CCc1ncc(Br)cn1: 0.115
- NCc1cc(Br)ccn1: 0.185
- NCc1ccc(Br)cn1: 0.217
- NCc1ccc(Br)nc1: 0.229
- NCc1cnccc1Br: 0.255
- CCc1cnc(Br)cn1: 0.256
- NCc1ccncc1Br: 0.258
- NNc1ccccc1Br: 0.913
- CC#CC[C@](N)(Br)C#N: 1.851
- CC#C[C@](N)(C#N)CBr: 2.054

C11H11NO4 (±0.03 eV):

- CC(=O)OC(=O)CCC(=O)c1ccncc1: 0.000
- O=C(O)CC(=O)CCC(=O)c1ccncc1: 0.010
- O=C(O)C[C@H]1C(=O)N[C@H]1Oc1ccccc1: 0.218
- COC(=O)C(=O)CC(=O)c1ccc(N)cc1: 0.388
- COc1ccc([C@H]2C(=O)N[C@H]2C(=O)O)cc1: 0.521
- COC(=O)C(=O)CCC(=O)c1ccncc1: 0.750
- COC(=O)[C@H]1C(=O)N[C@@H]1Oc1ccccc1: 0.770
- COC(=O)[C@H]1NC(=O)[C@@H]1Oc1ccccc1: 1.064
- O=C1O[C@H]([N+](=O)[O-])C[C@H]1Cc1ccccc1: 2.563
- O=C1O[C@H](Cc2ccccc2)C[C@H]1[N+](=O)[O-]: 2.677
- CC(=O)CCC(=O)c1ccc([N+](=O)[O-])cc1: 2.898
- O=C(CCC(=O)[N+](=O)[O-])Cc1ccccc1: 3.163

C10H14F2N6O2 (±0.013 eV):

- O=C(Nc1ncn[nH]1)N(/C=N/O)[C@H]1CC[C@@H](F)[C@H](F)C1: 0.000
- O=C(Nc1ncn[nH]1)N(/C=N/O)[C@H]1CC[C@@H](F)[C@@H](F)C1: 0.019
- O=C(Nc1ncn[nH]1)N(/C=N/O)[C@H]1CC[C@H](F)[C@@H](F)C1: 0.045
- O=C(Nc1ncn[nH]1)N(/C=N/O)[C@H]1CC[C@H](F)[C@H](F)C1: 0.057

C15H22N2O (±0.012 eV):

- C(#CN1CC[C@H]2CC[C@H]21)O/N=C/C1CCCCC1: 0.000
- C(#CN1CC[C@H]2CC[C@H]21)O/N=C\C1CCCCC1: 0.092
- C(#CN1CC[C@H]2CC[C@@H]21)O/N=C/C1CCCCC1: 1.016
- C(#CN1CC[C@H]2CC[C@@H]21)O/N=C\C1CCCCC1: 1.049

C11H7F2N5O2 (±0.04 eV):

- O=C(O)c1ncnc(C(F)F)c1/N=N/c1cccnc1: 0.000
- FC(F)c1ncc2occ(COc3cncnn3)c2n1: 0.673